Bond dissociation enthalpies (calculated, isolated molecules, 298.15 K, ±0.5 kcal/mol)

O=C(C=CCBr)CCl

bond	radicals formed	bond dissociation enthalpy (kcal/mol)
C-Br	[CH2]C=CC(=O)CCl + [Br]	51.9
C-Cl	[CH2]C(=O)C=CCBr + [Cl]	75.3
C-C	O=[C]C=CCBr + [CH2]Cl	79.4
C-H	O=C(C=C[CH]Br)CCl + [H]	81.8
C-H	O=C([CH]Cl)C=CCBr + [H]	89.2
C-C	O=[C]CCl + [CH]=CCBr	96.1
C-C	[CH]=CC(=O)CCl + [CH2]Br	101.0
C-H	O=C(C=[C]CBr)CCl + [H]	108.7
C-H	O=C([C]=CCBr)CCl + [H]	109.4

O=C(C=CCBr)CS

bond	radicals formed	bond dissociation enthalpy (kcal/mol)
C-Br	[CH2]C=CC(=O)CS + [Br]	52.6
C-S	[CH2]C(=O)C=CCBr + [SH]	67.9
C-C	O=[C]C=CCBr + [CH2]S	77.0
C-H	O=C([CH]S)C=CCBr + [H]	80.7
C-H	O=C(C=C[CH]Br)CS + [H]	82.7
S-H	O=C(C=CCBr)C[S] + [H]	87.6
C-C	O=[C]CS + [CH]=CCBr	96.7
C-C	[CH]=CC(=O)CS + [CH2]Br	100.6
C-H	O=C(C=[C]CBr)CS + [H]	109.6
C-H	O=C([C]=CCBr)CS + [H]	110.0

O=C(C=CCBr)C[N+](=O)[O-]

bond	radicals formed	bond dissociation enthalpy (kcal/mol)
C-N	[CH2]C(=O)C=CCBr + O=[N+][O-]	50.4
C-Br	[CH2]C=CC(=O)C[N+](=O)[O-] + [Br]	51.2
C-C	O=[C]C=CCBr + [CH2][N+](=O)[O-]	79.4
C-H	O=C(C=C[CH]Br)C[N+](=O)[O-] + [H]	81.4
C-H	O=C([CH][N+](=O)[O-])C=CCBr + [H]	95.7
C-C	O=[C]C[N+](=O)[O-] + [CH]=CCBr	97.5
C-C	[CH]=CC(=O)C[N+](=O)[O-] + [CH2]Br	100.2
C-H	O=C([C]=CCBr)C[N+](=O)[O-] + [H]	109.0
C-H	O=C(C=[C]CBr)C[N+](=O)[O-] + [H]	109.6

O=C(C=CCC(F)(F)F)CC1CC1

bond	radicals formed	bond dissociation enthalpy (kcal/mol)
C-C	O=[C]C=CCC(F)(F)F + [CH2]C1CC1	80.7
C-C	[CH2]C=CC(=O)CC1CC1 + F[C](F)F	82.5
C-H	O=C(C=C[CH]C(F)(F)F)CC1CC1 + [H]	86.7
C-H	O=C([CH]C1CC1)C=CCC(F)(F)F + [H]	87.2
C-C	[CH2]C(=O)C=CCC(F)(F)F + [CH]1CC1	92.1
C-C	O=[C]CC1CC1 + [CH]=CCC(F)(F)F	95.7
C-C	[CH]=CC(=O)CC1CC1 + [CH2]C(F)(F)F	102.8
C-H	O=C(C=CCC(F)(F)F)C[C]1CC1 + [H]	106.3
C-H	O=C(C=CCC(F)(F)F)CC1[CH]C1 + [H]	108.7
C-H	O=C(C=[C]CC(F)(F)F)CC1CC1 + [H]	108.7
C-H	O=C([C]=CCC(F)(F)F)CC1CC1 + [H]	109.0
C-F	O=C(C=CC[C](F)F)CC1CC1 + [F]	127.5

O=C(C=CCC(F)(F)F)CCc1ccccc1

bond	radicals formed	bond dissociation enthalpy (kcal/mol)
C-C	[CH2]C(=O)C=CCC(F)(F)F + [CH2]c1ccccc1	72.5
C-C	[CH2]C=CC(=O)CCc1ccccc1 + F[C](F)F	83.3
C-C	O=[C]C=CCC(F)(F)F + [CH2]Cc1ccccc1	85.4
C-H	O=C(C=C[CH]C(F)(F)F)CCc1ccccc1 + [H]	88.1
C-H	O=C(C=CCC(F)(F)F)C[CH]c1ccccc1 + [H]	88.9
C-H	O=C([CH]Cc1ccccc1)C=CCC(F)(F)F + [H]	92.6
C-C	O=[C]CCc1ccccc1 + [CH]=CCC(F)(F)F	96.7
C-C	[CH2]CC(=O)C=CCC(F)(F)F + [c]1ccccc1	103.6
C-C	[CH]=CC(=O)CCc1ccccc1 + [CH2]C(F)(F)F	103.9
C-H	O=C([C]=CCC(F)(F)F)CCc1ccccc1 + [H]	108.3
C-H	O=C(C=[C]CC(F)(F)F)CCc1ccccc1 + [H]	109.5
C-H	O=C(C=CCC(F)(F)F)CCc1[c]cccc1 + [H]	112.5
C-H	O=C(C=CCC(F)(F)F)CCc1c[c]ccc1 + [H]	112.7
C-H	O=C(C=CCC(F)(F)F)CCc1cc[c]cc1 + [H]	113.0
C-F	O=C(C=CC[C](F)F)CCc1ccccc1 + [F]	127.7

O=C(C=CCC(F)(F)F)CCl

bond	radicals formed	bond dissociation enthalpy (kcal/mol)
C-Cl	[CH2]C(=O)C=CCC(F)(F)F + [Cl]	75.3
C-C	O=[C]C=CCC(F)(F)F + [CH2]Cl	79.5
C-C	[CH2]C=CC(=O)CCl + F[C](F)F	81.8
C-H	O=C(C=C[CH]C(F)(F)F)CCl + [H]	86.5
C-H	O=C([CH]Cl)C=CCC(F)(F)F + [H]	89.2
C-C	O=[C]CCl + [CH]=CCC(F)(F)F	95.8
C-C	[CH]=CC(=O)CCl + [CH2]C(F)(F)F	103.8
C-H	O=C([C]=CCC(F)(F)F)CCl + [H]	109.4
C-H	O=C(C=[C]CC(F)(F)F)CCl + [H]	109.5
C-F	O=C(C=CC[C](F)F)CCl + [F]	127.6